## Conformers of N#Cc1ccc(Cc2cccc(Cl)c2)cc1 (computed, gas phase, atoms numbered as in the SMILES, hydrogens last, from a machine-learned potential, ±0.4 kJ/mol)

{"conformer": "1", "shape": "C5-C6-C7-C8 136°; C6-C7-C8-C9 -69°", "delta_e_kj_per_mol": 0.0}
{"conformer": "2", "shape": "C5-C6-C7-C8 116°; C6-C7-C8-C9 122°", "delta_e_kj_per_mol": 0.2}